Calculated conformers of C#C[C@@H]1CC[C@@H](CC(C)=O)C1=O (isolated molecules, atoms numbered as in the SMILES, hydrogens last, machine-learned potential, ±0.004 eV):

| conformer | shape | energy above the lowest (eV) |
| --- | --- | --- |
| 1 | C5-C6-C7-C8 65°; C6-C7-C8-C9 -177° | 0.000 |
| 2 | C5-C6-C7-C8 -74°; C6-C7-C8-C9 179° | 0.043 |
| 3 | C5-C6-C7-C8 62°; C6-C7-C8-C9 180° | 0.062 |
| 4 | C5-C6-C7-C8 -168°; C6-C7-C8-C9 -137° | 0.075 |